## Conformers, computed (isolated molecules, atoms numbered as in the SMILES, hydrogens last, from a machine-learned potential, ±0.1 kcal/mol)

### C[S@@](=O)COCC(F)F

| conformer | shape | energy above the lowest (kcal/mol) |
| --- | --- | --- |
| 1 | C1-S2-C4-O5 -57°; S2-C4-O5-C6 -87°; C4-O5-C6-C7 177°; O5-C6-C7-F8 65° | 0.00 |
| 2 | C1-S2-C4-O5 180°; S2-C4-O5-C6 85°; C4-O5-C6-C7 95°; O5-C6-C7-F8 175° | 0.37 |
| 3 | C1-S2-C4-O5 -178°; S2-C4-O5-C6 82°; C4-O5-C6-C7 -114°; O5-C6-C7-F8 -178° | 0.53 |
| 4 | C1-S2-C4-O5 178°; S2-C4-O5-C6 82°; C4-O5-C6-C7 174°; O5-C6-C7-F8 -67° | 0.66 |
| 5 | C1-S2-C4-O5 -50°; S2-C4-O5-C6 -79°; C4-O5-C6-C7 -176°; O5-C6-C7-F8 -60° | 0.73 |

### C[S@@](=O)COCCCl

| conformer | shape | energy above the lowest (kcal/mol) |
| --- | --- | --- |
| 1 | C1-S2-C4-O5 -47°; S2-C4-O5-C6 -88°; C4-O5-C6-C7 100°; O5-C6-C7-Cl8 60° | 0.00 |
| 2 | C1-S2-C4-O5 -46°; S2-C4-O5-C6 -78°; C4-O5-C6-C7 179°; O5-C6-C7-Cl8 -68° | 0.35 |
| 3 | C1-S2-C4-O5 -55°; S2-C4-O5-C6 -86°; C4-O5-C6-C7 -177°; O5-C6-C7-Cl8 66° | 0.56 |
| 4 | C1-S2-C4-O5 63°; S2-C4-O5-C6 80°; C4-O5-C6-C7 -167°; O5-C6-C7-Cl8 69° | 0.94 |
| 5 | C1-S2-C4-O5 176°; S2-C4-O5-C6 79°; C4-O5-C6-C7 167°; O5-C6-C7-Cl8 -68° | 1.30 |

### C[S@@](=O)COCN

| conformer | shape | energy above the lowest (kcal/mol) |
| --- | --- | --- |
| 1 | C1-S2-C4-O5 -48°; S2-C4-O5-C6 -85°; C4-O5-C6-N7 92°; O5-C6-N7-H15 -60°; hydrogen bond N7-H···O3 2.02 Å | 0.00 |
| 2 | C1-S2-C4-O5 173°; S2-C4-O5-C6 84°; C4-O5-C6-N7 -87°; O5-C6-N7-H15 -60°; hydrogen bond N7-H···O3 2.07 Å | 1.09 |
| 3 | C1-S2-C4-O5 -45°; S2-C4-O5-C6 -74°; C4-O5-C6-N7 95°; O5-C6-N7-H15 -89°; hydrogen bond N7-H···O3 2.10 Å | 2.31 |
| 4 | C1-S2-C4-O5 68°; S2-C4-O5-C6 86°; C4-O5-C6-N7 -179°; O5-C6-N7-H15 -58° | 3.22 |
| 5 | C1-S2-C4-O5 177°; S2-C4-O5-C6 82°; C4-O5-C6-N7 170°; O5-C6-N7-H15 64° | 3.35 |

### C[S@@](=O)COC[SiH3]

| conformer | shape | energy above the lowest (kcal/mol) |
| --- | --- | --- |
| 1 | C1-S2-C4-O5 -54°; S2-C4-O5-C6 -86°; C4-O5-C6-Si7 174° | 0.00 |
| 2 | C1-S2-C4-O5 69°; S2-C4-O5-C6 82°; C4-O5-C6-Si7 -177° | 0.63 |
| 3 | C1-S2-C4-O5 176°; S2-C4-O5-C6 82°; C4-O5-C6-Si7 180° | 0.98 |
| 4 | C1-S2-C4-O5 -52°; S2-C4-O5-C6 -84°; C4-O5-C6-Si7 -85° | 1.37 |
| 5 | C1-S2-C4-O5 63°; S2-C4-O5-C6 176°; C4-O5-C6-Si7 -179° | 1.62 |

### CSCOCBr

| conformer | shape | energy above the lowest (kcal/mol) |
| --- | --- | --- |
| 1 | C1-S2-C3-O4 -67°; S2-C3-O4-C5 -66°; C3-O4-C5-Br6 -71° | 0.00 |
| 2 | C1-S2-C3-O4 -102°; S2-C3-O4-C5 58°; C3-O4-C5-Br6 69° | 1.11 |
| 3 | C1-S2-C3-O4 -71°; S2-C3-O4-C5 177°; C3-O4-C5-Br6 -74° | 2.13 |
| 4 | C1-S2-C3-O4 68°; S2-C3-O4-C5 -171°; C3-O4-C5-Br6 -71° | 2.40 |
| 5 | C1-S2-C3-O4 -65°; S2-C3-O4-C5 -70°; C3-O4-C5-Br6 176° | 4.64 |

### CSCOCC(C)C

| conformer | shape | energy above the lowest (kcal/mol) |
| --- | --- | --- |
| 1 | C1-S2-C3-O4 64°; S2-C3-O4-C5 71°; C3-O4-C5-C6 -180°; O4-C5-C6-C7 61° | 0.00 |
| 2 | C1-S2-C3-O4 66°; S2-C3-O4-C5 73°; C3-O4-C5-C6 -177°; O4-C5-C6-C7 -61° | 0.19 |
| 3 | C1-S2-C3-O4 -64°; S2-C3-O4-C5 -73°; C3-O4-C5-C6 174°; O4-C5-C6-C7 -63° | 0.30 |
| 4 | C1-S2-C3-O4 -98°; S2-C3-O4-C5 65°; C3-O4-C5-C6 173°; O4-C5-C6-C7 175° | 1.99 |
| 5 | C1-S2-C3-O4 -67°; S2-C3-O4-C5 178°; C3-O4-C5-C6 -177°; O4-C5-C6-C7 63° | 2.15 |